**Electron affinities of radicals, calculated (isolated molecules, 298.15 K, from a machine-learned potential, ±0.02 eV)**

| radical | anion | electron affinity (eV) |
| --- | --- | --- |
| CC1CCC[C]1C#N | CC1CCC[C-]1C#N | 1.179 |
| CC(C)C1CCC[C]1S(C)(=O)=O | CC(C)C1CCC[C-]1S(C)(=O)=O | 1.852 |
| [CH2]S(=O)(=O)C1CCCC1C(C)C | [CH2-]S(=O)(=O)C1CCCC1C(C)C | 2.267 |
| CC(C)C1CCCC1OP([O])(=O)O | CC(C)C1CCCC1OP(=O)([O-])O | 4.326 |